Calculated isomers (gas phase, 298.15 K)

C12H13N2O2P (±0.7 kcal/mol):

{"isomer": "CP(C)CC(=O)O/N=C/c1ccc(C#N)cc1", "enthalpy_above_the_lowest_of_these_kcal_per_mol": 0.0}
{"isomer": "CP(C)c1ccc(-c2ccc([N+](=O)[O-])cc2)[nH]1", "enthalpy_above_the_lowest_of_these_kcal_per_mol": 24.1}

C11H15N7OS (±0.9 kcal/mol):

{"isomer": "CC(=O)c1nnnc(CN(C)C)c1CSc1nnc[nH]1", "enthalpy_above_the_lowest_of_these_kcal_per_mol": 0.0}
{"isomer": "CCCCC(=O)N(CNc1cnns1)c1cnnnc1", "enthalpy_above_the_lowest_of_these_kcal_per_mol": 4.3}
{"isomer": "C[C@@](NN)(c1ccsc1)c1ncnc(/C=N/O)c1NN", "enthalpy_above_the_lowest_of_these_kcal_per_mol": 22.9}

C8H11NOS (±0.2 kcal/mol):

{"isomer": "CS[C@H]1C=C[C@H](C(N)=O)C=C1", "enthalpy_above_the_lowest_of_these_kcal_per_mol": 0.0}
{"isomer": "CS[C@H]1C=C[C@@H](C(N)=O)C=C1", "enthalpy_above_the_lowest_of_these_kcal_per_mol": 0.2}

C4H3F3N2O4 (±0.2 kcal/mol):

{"isomer": "O=C(C[N+](=O)[O-])O/N=C/C(F)(F)F", "enthalpy_above_the_lowest_of_these_kcal_per_mol": 0.0}
{"isomer": "O=C(C[N+](=O)[O-])O/N=C\\C(F)(F)F", "enthalpy_above_the_lowest_of_these_kcal_per_mol": 2.4}

C6H10F2 (±0.18 kcal/mol):

{"isomer": "CCC/C=C/C(F)F", "enthalpy_above_the_lowest_of_these_kcal_per_mol": 0.0}
{"isomer": "CCC/C=C\\C(F)F", "enthalpy_above_the_lowest_of_these_kcal_per_mol": 1.9}

C16H15NO (±0.8 kcal/mol):

{"isomer": "N#Cc1ccc(CCCOc2ccccc2)cc1", "enthalpy_above_the_lowest_of_these_kcal_per_mol": 0.0}
{"isomer": "Cc1ccc(C[C@@H](C#N)Oc2ccccc2)cc1", "enthalpy_above_the_lowest_of_these_kcal_per_mol": 3.3}
{"isomer": "Cc1ccc(/C=C/[C@@H](C=O)c2ccncc2)cc1", "enthalpy_above_the_lowest_of_these_kcal_per_mol": 9.7}